**Enthalpies of homolysis (calculated, gas phase, 298.15 K, machine-learned potential, ±0.02 eV)**

CC(=S)OCB(O)O

bond,radicals formed,enthalpy of homolysis (eV)
C-O,CC([O])=S + [CH2]B(O)O,2.562
C-C,[CH3] + OB(O)CO[C]=S,3.907
C-H,CC(=S)O[CH]B(O)O + [H],3.988
C-H,[CH2]C(=S)OCB(O)O + [H],3.989
C-O,C[C]=S + [O]CB(O)O,4.011
C-B,[CH2]OC(C)=S + O[B]O,4.436
O-H,CC(=S)OCB([O])O + [H],5.073
B-O,CC(=S)OC[B]O + [OH],6.537

CC(=S)OCBr

bond,radicals formed,enthalpy of homolysis (eV)
C-O,CC([O])=S + [CH2]Br,2.655
C-Br,[CH2]OC(C)=S + [Br],2.924
C-H,[CH2]C(=S)OCBr + [H],3.917
C-O,C[C]=S + [O]CBr,3.958
C-C,[CH3] + S=[C]OCBr,3.980
C-H,CC(=S)O[CH]Br + [H],4.301

CC(=S)OCC#N

bond,radicals formed,enthalpy of homolysis (eV)
C-O,CC([O])=S + [CH2]C#N,2.226
C-H,CC(=S)O[CH]C#N + [H],3.943
C-H,[CH2]C(=S)OCC#N + [H],3.959
C-C,[CH3] + N#CCO[C]=S,4.002
C-O,C[C]=S + N#CC[O],4.135
C-C,[CH2]OC(C)=S + [C]#N,4.941

CC(=S)OCC(=O)O

bond,radicals formed,enthalpy of homolysis (eV)
C-O,CC([O])=S + [CH2]C(=O)O,2.487
C-C,[CH2]OC(C)=S + O=[C]O,3.865
C-H,[CH2]C(=S)OCC(=O)O + [H],3.962
C-C,[CH3] + O=C(O)CO[C]=S,4.001
C-H,CC(=S)O[CH]C(=O)O + [H],4.031
C-O,C[C]=S + [O]CC(=O)O,4.154
C-O,CC(=S)OC[C]=O + [OH],4.731
O-H,CC(=S)OCC([O])=O + [H],4.826

CC(=S)OCC(C)(C)C

bond,radicals formed,enthalpy of homolysis (eV)
C-O,CC([O])=S + [CH2]C(C)(C)C,2.867
C-C,[CH2]OC(C)=S + C[C](C)C,3.808
C-C,C[C](C)COC(C)=S + [CH3],3.820
C-C,[CH3] + CC(C)(C)CO[C]=S,3.900
C-H,[CH2]C(=S)OCC(C)(C)C + [H],3.972
C-O,C[C]=S + CC(C)(C)C[O],4.124
C-H,CC(=S)O[CH]C(C)(C)C + [H],4.278
C-H,[CH2]C(C)(C)COC(C)=S + [H],4.451

CC(=S)OCC(C)C

bond,radicals formed,enthalpy of homolysis (eV)
C-O,CC([O])=S + [CH2]C(C)C,2.839
C-C,[CH2]OC(C)=S + C[CH]C,3.842
C-C,C[CH]COC(C)=S + [CH3],3.871
C-C,[CH3] + CC(C)CO[C]=S,3.901
C-H,[CH2]C(=S)OCC(C)C + [H],3.971
C-O,C[C]=S + CC(C)C[O],4.142
C-H,C[C](C)COC(C)=S + [H],4.223
C-H,CC(=S)O[CH]C(C)C + [H],4.262
C-H,[CH2]C(C)COC(C)=S + [H],4.427